Proton affinities (calculated, gas phase, 298.15 K, ±0.02 eV)

CC(=O)Oc1ccnc(S)c1

ion formed               atom  proton affinity (eV)
CC(=O)Oc1cc[nH+]c(S)c1   N     9.667
CC(=O)Oc1ccnc([SH2+])c1  S     8.181

CC(=O)Oc1ccnc([N+](=O)[O-])c1

ion formed                         atom  proton affinity (eV)
CC(=O)Oc1cc[nH+]c([N+](=O)[O-])c1  N     9.249
CC(=[OH+])Oc1ccnc([N+](=O)[O-])c1  O     7.984

CC(=O)Oc1ccncc1

ion formed           atom  proton affinity (eV)
CC(=O)Oc1cc[nH+]cc1  N     9.792
CC(=[OH+])Oc1ccncc1  O     8.351

CC(=O)c1cc(-c2ccccc2)ccn1

ion formed                     atom  proton affinity (eV)
CC(=O)c1cc(-c2ccccc2)cc[nH+]1  N     9.887
CC(=[OH+])c1cc(-c2ccccc2)ccn1  O     9.217